Heats of reaction (computed, gas phase, 298.15 K, ±3 kJ/mol):

reaction                                                   heat of reaction (kJ/mol)
ONc1ncccn1 + ClCl ⇌ ONc1ncc(Cl)cn1 + Cl                    -111
ONc1ncccn1 + O[N+](=O)[O-] ⇌ O=[N+]([O-])c1ccnc(NO)n1 + O  -111